Bond dissociation enthalpies, calculated (isolated molecules, 298.15 K, from a machine-learned potential, ±2 kJ/mol)

Clc1ccc(Br)[nH]1

bond: radicals formed, bond dissociation enthalpy (kJ/mol)
- N-H: ClC1=CC=C(Br)[N]1 + hydrogen atom ([H]), 357
- C-Br: Clc1cc[c][nH]1 + bromine atom ([Br]), 363
- C-Cl: chlorine atom ([Cl]) + Brc1cc[c][nH]1, 424
- C-H: Clc1c[c]c(Br)[nH]1 + hydrogen atom ([H]), 505
- C-H: Clc1[c]cc(Br)[nH]1 + hydrogen atom ([H]), 505

Clc1ccc(Cc2ccccc2)[nH]1

- C-H: Clc1ccc([CH]c2ccccc2)[nH]1 + hydrogen atom ([H]), 334
- N-H: ClC1=CC=C(Cc2ccccc2)[N]1 + hydrogen atom ([H]), 365
- C-C: [CH2]c1ccc(Cl)[nH]1 + phenyl radical ([c]1ccccc1), 370
- C-C: Clc1cc[c][nH]1 + benzyl radical ([CH2]c1ccccc1), 416
- C-Cl: chlorine atom ([Cl]) + [c]1ccc(Cc2ccccc2)[nH]1, 426
- C-H: Clc1ccc(Cc2c[c]ccc2)[nH]1 + hydrogen atom ([H]), 471
- C-H: Clc1ccc(Cc2[c]cccc2)[nH]1 + hydrogen atom ([H]), 471
- C-H: Clc1ccc(Cc2cc[c]cc2)[nH]1 + hydrogen atom ([H]), 473
- C-H: Clc1c[c]c(Cc2ccccc2)[nH]1 + hydrogen atom ([H]), 500
- C-H: Clc1[c]cc(Cc2ccccc2)[nH]1 + hydrogen atom ([H]), 504

Clc1ccc(Cl)[nH]1

- N-H: ClC1=CC=C(Cl)[N]1 + hydrogen atom ([H]), 354
- C-Cl: chlorine atom ([Cl]) + Clc1cc[c][nH]1, 424
- C-H: Clc1[c]cc(Cl)[nH]1 + hydrogen atom ([H]), 506

FC(F)(F)c1ccc(-c2ccccc2)[nH]1

- N-H: FC(F)(F)C1=CC=C(c2ccccc2)[N]1 + hydrogen atom ([H]), 373
- C-H: FC(F)(F)c1ccc(-c2[c]cccc2)[nH]1 + hydrogen atom ([H]), 466
- C-H: FC(F)(F)c1ccc(-c2cc[c]cc2)[nH]1 + hydrogen atom ([H]), 472
- C-H: FC(F)(F)c1ccc(-c2c[c]ccc2)[nH]1 + hydrogen atom ([H]), 472
- C-C: F[C](F)F + [c]1ccc(-c2ccccc2)[nH]1, 490
- C-F: fluorine atom ([F]) + F[C](F)c1ccc(-c2ccccc2)[nH]1, 495
- C-H: FC(F)(F)c1c[c]c(-c2ccccc2)[nH]1 + hydrogen atom ([H]), 500
- C-H: FC(F)(F)c1[c]cc(-c2ccccc2)[nH]1 + hydrogen atom ([H]), 503
- C-C: FC(F)(F)c1cc[c][nH]1 + phenyl radical ([c]1ccccc1), 529

Fc1ccc(C(F)(F)F)[nH]1

- N-H: FC1=CC=C(C(F)(F)F)[N]1 + hydrogen atom ([H]), 369
- C-C: Fc1cc[c][nH]1 + F[C](F)F, 490
- C-F: F[C](F)c1ccc(F)[nH]1 + fluorine atom ([F]), 497
- C-H: Fc1c[c]c(C(F)(F)F)[nH]1 + hydrogen atom ([H]), 504
- C-H: Fc1[c]cc(C(F)(F)F)[nH]1 + hydrogen atom ([H]), 510
- C-F: fluorine atom ([F]) + FC(F)(F)c1cc[c][nH]1, 538

Fc1ccc(S)[nH]1

- S-H: Fc1ccc([S])[nH]1 + hydrogen atom ([H]), 294
- N-H: FC1=CC=C(S)[N]1 + hydrogen atom ([H]), 333
- C-S: Fc1cc[c][nH]1 + sulfanyl radical ([SH]), 402
- C-H: Fc1c[c]c(S)[nH]1 + hydrogen atom ([H]), 502
- C-H: Fc1[c]cc(S)[nH]1 + hydrogen atom ([H]), 507
- C-F: fluorine atom ([F]) + Sc1cc[c][nH]1, 538

N#Cc1ccc(-c2ccccc2)[nH]1

- N-H: N#CC1=CC=C(c2ccccc2)[N]1 + hydrogen atom ([H]), 374
- C-H: N#Cc1ccc(-c2[c]cccc2)[nH]1 + hydrogen atom ([H]), 467
- C-H: N#Cc1ccc(-c2c[c]ccc2)[nH]1 + hydrogen atom ([H]), 472
- C-H: N#Cc1ccc(-c2cc[c]cc2)[nH]1 + hydrogen atom ([H]), 474
- C-H: N#Cc1c[c]c(-c2ccccc2)[nH]1 + hydrogen atom ([H]), 502
- C-H: N#Cc1[c]cc(-c2ccccc2)[nH]1 + hydrogen atom ([H]), 504
- C-C: N#Cc1cc[c][nH]1 + phenyl radical ([c]1ccccc1), 531
- C-C: [C]#N + [c]1ccc(-c2ccccc2)[nH]1, 592

N#Cc1ccc(C#N)[nH]1

- N-H: N#CC1=CC=C(C#N)[N]1 + hydrogen atom ([H]), 408
- C-H: N#Cc1[c]cc(C#N)[nH]1 + hydrogen atom ([H]), 508
- C-C: [C]#N + N#Cc1cc[c][nH]1, 580